**Bond strengths of O=C(Br)C(=O)c1ccc(Cl)cc1 (computed, gas phase, 298.15 K, some bonds left out, ±0.02 eV)**

bond	radicals formed	bond dissociation enthalpy (eV)
C-Br	O=[C]C(=O)c1ccc(Cl)cc1 + [Br]	2.758
C-C	O=[C]C(=O)Br + Clc1cc[c]cc1	4.246
C-Cl	O=C(Br)C(=O)c1cc[c]cc1 + [Cl]	4.194
C-H	O=C(Br)C(=O)c1[c]cc(Cl)cc1 + [H]	5.000
C-H	O=C(Br)C(=O)c1c[c]c(Cl)cc1 + [H]	4.985